Calculated heats of reaction (gas phase, 298.15 K, ±4 kJ/mol)

{"reaction": "O=[N+]([O-])c1ccc(CC(Cl)C2CCC2)cc1[N+](=O)[O-] + O (water) = O=[N+]([O-])c1ccc(CC(Cl)C2CCC2)cc1 + O[N+](=O)[O-] (nitric acid)", "delta_h_kj_per_mol": 81}
{"reaction": "O=[N+]([O-])c1ccc(CC(Cl)C2CCC2)c([N+](=O)[O-])c1 + O (water) = O=[N+]([O-])c1ccc(CC(Cl)C2CCC2)cc1 + O[N+](=O)[O-] (nitric acid)", "delta_h_kj_per_mol": 108}